Computed geometry (isolated molecules, Å, at the energy minimum)

41
C15H18F3NO3S
C -2.377 0.285 2.367
H 2.122 -0.734 -4.170
C 0.798 0.565 -1.996
H 1.222 4.356 -1.389
F -4.559 -2.972 0.284
C 1.375 2.394 -0.550
H -0.919 0.333 3.789
H 0.667 -0.853 2.114
C 2.096 -1.431 -3.337
C 1.226 1.017 -0.743
C -0.127 1.126 2.085
F -2.504 -3.524 0.641
S 0.608 -1.163 -2.352
C 0.316 -0.145 1.352
H 2.980 -1.319 -2.712
C -2.012 -0.990 1.625
F -3.787 -3.059 2.295
H -1.253 -0.062 -0.132
H -1.730 -1.764 2.342
C -0.889 -0.754 0.633
C -3.500 -2.714 1.030
H -2.793 0.992 1.646
H 0.436 3.539 -3.599
H -0.462 1.866 1.353
H 0.708 1.555 2.633
C 1.097 3.298 -1.565
H 2.037 -2.449 -3.717
H 0.165 1.104 -3.968
H 1.550 -2.167 0.185
O 3.276 -1.304 -0.399
C 0.660 2.841 -2.804
C 0.509 1.479 -3.013
H -0.641 -1.691 0.137
H 3.366 0.522 0.815
O 2.525 0.680 1.262
H -3.147 0.077 3.109
H 1.729 2.746 0.407
C 2.130 -1.255 -0.010
O -3.194 -1.423 0.908
C 1.527 0.092 0.434
N -1.230 0.901 3.011

Structure: CSc1ccccc1[C@](O)(C=O)[C@H]1CNC[C@@H](OC(F)(F)F)C1

41
C15H18F3NO3S
C 1.458 -2.676 3.643
C 0.136 -0.019 0.846
O -3.779 0.645 -2.107
H -1.401 -1.344 1.759
N -0.471 2.195 -2.191
H -0.582 2.499 -0.082
O -0.038 -2.432 0.737
C -0.055 1.889 -0.825
H 1.008 2.098 -0.728
H 2.505 -2.925 3.793
H -2.404 0.777 0.064
C -2.332 0.689 -2.066
F -3.903 -1.514 -2.632
O -0.394 0.935 1.755
C -0.363 0.418 -0.544
H -0.267 0.584 2.645
H 2.097 0.293 -1.109
C 2.506 0.058 -0.138
H 0.876 -3.033 4.489
H 4.512 0.099 -0.883
F -5.618 -0.220 -2.822
C 2.245 -0.494 2.177
H 1.088 -3.118 2.720
C 3.630 -0.587 2.305
C 3.887 -0.058 -0.016
C -4.302 -0.268 -2.924
C 4.456 -0.371 1.210
H -2.150 -0.842 -0.595
S 1.257 -0.880 3.604
H 0.142 -0.199 -1.291
H 4.051 -0.837 3.269
C 1.658 -0.136 0.952
H -2.449 2.766 -1.610
H -1.927 0.052 -2.852
F -3.975 -0.062 -4.208
C -1.874 0.208 -0.702
H -2.210 2.411 -3.333
H 5.528 -0.449 1.316
C -1.918 2.122 -2.325
C -0.478 -1.390 1.152
H -0.149 3.116 -2.452

Structure: CSc1ccccc1[C@](O)(C=O)[C@@H]1CNC[C@H](OC(F)(F)F)C1

41
C15H18F3NO3S
H -0.331 3.824 1.171
C 0.905 -0.579 1.095
H 2.732 -2.656 -0.851
H 1.298 2.095 1.942
F -2.786 2.048 -2.475
S 0.845 -1.666 -1.957
C -0.182 -2.187 -0.600
H -1.171 1.354 1.416
H -2.545 -3.556 2.151
H -2.032 2.849 -0.286
F -1.166 2.408 -3.851
O 2.223 -0.999 0.806
H 2.646 -1.143 1.665
H -1.182 -3.538 -1.907
H -0.913 -1.847 2.697
H 1.823 -3.864 -1.813
C -0.962 -2.194 1.674
O 1.752 -0.573 3.331
H 1.670 3.022 -0.790
C -1.002 2.502 -0.357
H 2.863 -2.679 -2.627
C -0.829 1.191 0.389
C 0.831 -0.311 2.594
C -1.603 2.659 -2.631
O -0.690 2.242 -1.755
H -0.132 4.465 -0.459
H 0.918 0.572 -0.675
H 2.572 1.593 0.837
F -1.848 3.976 -2.536
C -1.988 -3.667 0.080
C -0.039 3.566 0.148
C -0.097 -1.670 0.709
N 1.349 3.139 0.163
C -1.897 -3.179 1.373
C 0.637 0.757 0.362
H -0.081 0.166 2.980
H -2.712 -4.428 -0.174
H -1.475 0.433 -0.054
C -1.130 -3.169 -0.893
C 1.525 1.888 0.890
C 2.203 -2.846 -1.779

Structure: CSc1ccccc1[C@](O)(C=O)[C@@H]1CNC[C@@H](OC(F)(F)F)C1

48
C20H25NOS
H 1.722 -1.162 3.039
C -1.870 -4.630 -1.079
H -4.717 -2.345 -3.136
H 3.745 3.850 -0.848
C -2.254 -0.920 0.999
H -1.491 0.693 2.089
C 1.332 3.430 1.573
H -4.523 -0.694 -3.752
C 0.436 0.495 -2.414
C -1.263 -0.248 1.597
C 0.185 -0.629 1.633
S -3.377 -0.909 -1.732
H -0.876 -5.344 0.686
C 0.659 -0.928 3.042
C -2.503 -3.553 -1.691
H 1.832 4.099 2.276
H 0.384 -1.485 0.987
H 2.152 3.207 -2.177
H 3.088 1.277 1.792
H 2.242 4.757 -0.615
H 0.110 -1.775 3.450
C 3.470 2.144 1.261
C -2.632 -2.336 -1.022
N 1.066 1.598 -2.802
H -3.203 -1.856 -3.947
H -1.779 -5.564 -1.615
H -2.890 -3.671 -2.691
C -4.009 -1.535 -3.291
H 0.491 -0.065 3.684
C -1.490 -3.297 0.876
C 2.985 4.132 -0.119
C 1.651 2.315 -1.833
H 4.218 1.810 0.542
H -0.047 -0.087 -3.189
H 3.469 4.736 0.648
C 1.657 2.011 -0.473
H -0.180 -0.838 -0.868
C -1.360 -4.507 0.206
C 0.363 0.066 -1.096
C -2.113 -2.199 0.283
C 0.980 0.828 -0.110
O 0.981 0.486 1.204
H 0.879 2.618 2.134
C 2.349 2.911 0.548
H 0.542 3.992 1.074
H 3.962 2.802 1.980
H -1.128 -3.199 1.891
H -3.247 -0.482 1.006

Structure: CSc1ccccc1/C=C\[C@H](C)Oc1ccncc1C(C)(C)C

33
C14H15NS3
S 0.481 -0.851 1.818
S 0.389 3.410 2.154
C -2.420 -0.781 -2.362
C 0.692 -3.683 -1.377
C 1.877 0.392 -0.888
H -0.747 -1.094 3.906
H -1.208 -2.921 -1.985
H -1.279 4.786 1.221
H -2.258 -1.363 -3.266
C -0.213 -2.664 -1.655
H -0.822 1.528 4.190
H -1.996 3.312 1.883
C 0.295 1.660 2.291
N -1.318 3.153 -0.063
H -1.258 2.141 -0.051
C 1.463 -1.019 -1.069
H -0.579 3.488 -0.665
H -3.116 0.026 -2.577
C -0.362 1.001 3.368
C -1.199 3.701 1.254
C 0.163 -1.330 -1.507
C -0.333 -0.356 3.240
H 0.383 -4.712 -1.494
S -0.911 0.030 -1.824
C 2.358 -2.054 -0.811
C 1.981 -3.384 -0.958
H -2.837 -1.407 -1.576
H 3.356 -1.804 -0.474
C 0.811 0.780 1.354
H 2.686 -4.174 -0.744
H 1.892 2.189 0.177
C 1.566 1.156 0.172
H 2.461 0.841 -1.683

Structure: CSc1ccccc1/C=C\c1sccc1SCN

31
C13H13N3S2
H 3.589 3.216 -0.242
C 2.423 -0.643 -0.857
H 2.844 -2.720 -0.566
H 3.288 1.701 0.632
H 0.497 -3.430 -0.963
C 1.455 0.323 -1.134
C -1.693 0.573 0.838
N 1.458 1.178 2.412
H -1.857 0.434 -1.941
H -1.225 -1.720 -1.439
N -3.942 -1.945 1.799
C 2.081 -1.988 -0.788
H 3.449 -0.351 -0.688
S -1.549 -1.113 2.757
H -4.768 -1.669 1.295
H 4.217 1.700 -0.904
C -1.377 1.602 -0.192
C -2.912 -1.051 1.686
C 0.412 0.740 2.167
N -2.857 -0.147 0.750
S 1.843 2.040 -1.252
H -0.695 1.722 -2.231
H -4.116 -2.332 2.709
C -0.195 -1.423 -1.285
H -0.557 2.226 0.158
C -0.984 0.939 -1.528
C 0.121 -0.067 -1.345
C 0.769 -2.386 -1.010
C 3.396 2.151 -0.353
C -0.861 0.206 1.862
H -2.253 2.233 -0.345

Structure: CSc1ccccc1CCc1nc(N)sc1C#N